Calculated heats of reaction (isolated molecules, 298.15 K, from a machine-learned potential, ±3 kJ/mol)

| reaction | type | reaction enthalpy (kJ/mol) | Gibbs energy of reaction (kJ/mol) |
| --- | --- | --- | --- |
| FC(F)(F)C1CCN(C2CC2)C1 + chlorine (ClCl) = FC(F)(F)C1CCN(C2CC2Cl)C1 + hydrogen chloride (Cl) | chlorination of a saturated carbon | -117 | -115 |
| FC(F)(F)C1CCN(C2CC2)C1 + hydrogen ([H][H]) = CC(C)N1CCC(C(F)(F)F)C1 | opening of the three-membered ring with hydrogen | -155 | -121 |
| FC(F)(F)C1CCN(Cl)C1 + methane (C) = CC1CCN(Cl)C1 + fluoroform (FC(F)F) | exchange of groups with methane | 39 | 30 |
| FC(F)(F)C1CCN(Cl)C1 + chlorine (ClCl) = FC(F)(F)C1CC(Cl)N(Cl)C1 + hydrogen chloride (Cl) | chlorination of a saturated carbon | -134 | -132 |
| FC(F)(F)C1CCN(S)C1 + chlorine (ClCl) = FC(F)(F)C1CCN(S)C1Cl + hydrogen chloride (Cl) | chlorination of a saturated carbon | -130 | -127 |
| FC(F)(F)C1CCN(S)C1 + chlorine (ClCl) = FC(F)(F)C1CC(Cl)N(S)C1 + hydrogen chloride (Cl) | chlorination of a saturated carbon | -146 | -143 |
| FC(F)(F)C1CCNC1 + chlorine (ClCl) = FC(F)(F)C1(Cl)CCNC1 + hydrogen chloride (Cl) | chlorination of a saturated carbon | -114 | -111 |
| FC(F)(F)C1CCNC1 + chlorine (ClCl) = FC(F)(F)C1CCNC1Cl + hydrogen chloride (Cl) | chlorination of a saturated carbon | -135 | -133 |
| FC(F)(F)N1CCC(Cc2ccccc2)C1 + chlorine (ClCl) = FC(F)(F)N1CCC(Cc2ccccc2Cl)C1 + hydrogen chloride (Cl) | chlorination of the aromatic ring | -126 | -122 |
| FC(F)(F)N1CCC(Cc2ccccc2)C1 + methane (C) = CC1CCN(C(F)(F)F)C1 + toluene (Cc1ccccc1) | exchange of groups with methane | 16 | 0 |
| FC(F)(F)N1CCC(Cl)C1 + chlorine (ClCl) = FC(F)(F)N1CCC(Cl)C1Cl + hydrogen chloride (Cl) | chlorination of a saturated carbon | -135 | -132 |
| FC(F)(F)N1CCC(Cl)C1 = FC(F)(F)N1C=CCC1 + hydrogen chloride (Cl) | loss of hydrogen chloride | 46 | 1 |
| FC(F)(F)N1CCC(S)C1 + chlorine (ClCl) = FC(F)(F)N1CCC(S)(Cl)C1 + hydrogen chloride (Cl) | chlorination of a saturated carbon | -121 | -116 |
| FC(F)(F)N1CCC(S)C1 + chlorine (ClCl) = FC(F)(F)N1CC(S)C(Cl)C1 + hydrogen chloride (Cl) | chlorination of a saturated carbon | -124 | -118 |
| FC(F)(F)N1CCCC1 + chlorine (ClCl) = FC(F)(F)N1CCC(Cl)C1 + hydrogen chloride (Cl) | chlorination of a saturated carbon | -122 | -119 |
| FC(F)(F)N1CCCC1 + chlorine (ClCl) = FC(F)(F)N1CCCC1Cl + hydrogen chloride (Cl) | chlorination of a saturated carbon | -137 | -133 |